Interaction energies, calculated (isolated molecules, molecules kept rigid in the shapes that they have in contact, zero with the same shapes far apart, machine-learned potential, ±0.4 kJ/mol)

ClC[C@@H]1CCN1 and CCO (ethanol), Cl···H

| distance (Å) | interaction energy (kJ/mol) |
| --- | --- |
| 2.03 | -13 |
| 2.23 | -23 |
| 2.43 | -25 |
| 2.63 | -24 |
| 2.83 | -21 |
| 3.13 | -16 |
| 3.43 | -12 |
| 3.93 | -7 |
| 4.43 | -4 |
| 5.43 | -2 |
| 6.43 | -1 |
| 8.43 | 0 |

CCC(O)O and c1ccoc1 (furan), H···O

| distance (Å) | interaction energy (kJ/mol) |
| --- | --- |
| 1.63 | -6 |
| 1.83 | -22 |
| 2.03 | -25 |
| 2.23 | -23 |
| 2.43 | -20 |
| 2.73 | -15 |
| 3.03 | -10 |
| 3.53 | -6 |
| 4.03 | -4 |
| 5.03 | -1 |
| 6.03 | -1 |
| 8.03 | 0 |

CC=O (acetaldehyde) and CC#N (acetonitrile), C···C

| distance (Å) | interaction energy (kJ/mol) |
| --- | --- |
| 2.84 | -11 |
| 3.04 | -21 |
| 3.24 | -23 |
| 3.44 | -22 |
| 3.64 | -20 |
| 3.94 | -16 |
| 4.24 | -12 |
| 4.74 | -8 |
| 5.24 | -6 |
| 6.24 | -3 |
| 7.24 | -2 |
| 9.24 | -1 |

O=CCC(=O)Cl and N#Cc1ccccc1 (benzonitrile), C···N

| distance (Å) | interaction energy (kJ/mol) |
| --- | --- |
| 2.62 | -18 |
| 2.82 | -27 |
| 3.02 | -29 |
| 3.22 | -28 |
| 3.42 | -25 |
| 3.72 | -20 |
| 4.02 | -15 |
| 4.52 | -10 |
| 5.02 | -6 |
| 6.02 | -2 |
| 7.02 | -1 |
| 9.02 | 0 |